**Conformers of C=CC[C@@H](C=C)S/C=C\c1ccco1 (calculated, isolated molecules, atoms numbered as in the SMILES, hydrogens last, ±0.1 kcal/mol)**

conformer: shape | energy above the lowest (kcal/mol)
1: C1-C2-C3-C4 117°; C2-C3-C4-C5 65°; C3-C4-C5-C6 -123°; C3-C4-S7-C8 175°; C4-S7-C8-C9 -173° | 0.00
2: C1-C2-C3-C4 116°; C2-C3-C4-C5 -61°; C3-C4-C5-C6 -123°; C3-C4-S7-C8 171°; C4-S7-C8-C9 -174° | 0.63
3: C1-C2-C3-C4 116°; C2-C3-C4-C5 69°; C3-C4-C5-C6 15°; C3-C4-S7-C8 73°; C4-S7-C8-C9 -168° | 1.69
4: C1-C2-C3-C4 116°; C2-C3-C4-C5 62°; C3-C4-C5-C6 -117°; C3-C4-S7-C8 -64°; C4-S7-C8-C9 -179° | 2.12
5: C1-C2-C3-C4 114°; C2-C3-C4-C5 172°; C3-C4-C5-C6 9°; C3-C4-S7-C8 89°; C4-S7-C8-C9 -177° | 2.12